Geometry (computed, gas phase, Å, at the energy minimum)

31
C14H15NS
C -2.87 -1.80 -2.46
H -3.53 -2.49 -1.94
H 4.40 -1.69 3.60
H 5.33 -1.23 2.30
H -1.85 -2.09 -2.19
H -1.71 3.90 1.10
H -1.11 1.72 2.02
H 0.19 1.35 -0.75
C 1.03 -0.17 2.19
C -3.13 -0.39 -2.02
C 3.51 0.03 0.97
H 2.07 -1.09 3.82
C 2.37 0.51 0.33
S -1.18 -0.51 -0.11
N 4.56 -0.98 2.91
H 2.46 0.95 -0.65
C 3.42 -0.55 2.23
H 0.07 -0.27 2.67
H -3.94 0.14 -2.51
H -3.39 -2.20 -6.14
H -2.70 1.25 -0.78
C -0.10 0.94 0.22
C -3.06 -1.97 -3.90
H 4.48 0.12 0.49
C 2.16 -0.65 2.84
C -1.18 3.17 0.50
C -0.84 1.98 1.00
C 1.12 0.42 0.93
C -3.24 -2.09 -5.09
C -2.45 0.24 -1.06
H -0.92 3.45 -0.51

Structure: C#CC/C=C\S[C@@H](C=C)c1ccc(N)cc1

19
C8H9FS
C 0.82 -1.01 -2.20
H -0.24 -1.24 -2.13
H 1.09 -0.19 1.19
C -1.46 -0.66 1.98
S -0.86 -1.43 0.46
H -2.06 1.24 1.08
H -0.25 1.22 3.56
H 1.43 1.41 -4.97
C -1.48 0.83 1.90
C -0.83 1.62 2.75
C 1.26 0.71 -4.18
H 1.32 -1.96 -2.43
H 2.28 0.02 -0.89
C 1.32 -0.48 -0.88
C 0.66 -0.58 0.28
H -0.87 2.70 2.64
H -2.47 -1.06 2.09
C 1.06 -0.07 -3.29
F -0.72 -1.07 3.06

Structure: C#CC/C=C\S[C@@H](F)C=C

18
C5H8BBrO2S
H 2.11 -2.18 -2.86
H 1.37 -1.16 -0.83
C 1.45 -0.14 -1.20
O -3.26 0.66 3.19
C 1.92 -0.10 -2.61
H -2.52 1.08 0.45
B -2.06 0.37 2.60
C -1.76 0.65 1.10
H 2.54 -1.15 -4.33
H 2.02 0.88 -3.06
H -1.38 -0.31 4.27
C 2.20 -1.20 -3.30
O -1.09 -0.19 3.37
C -0.56 0.38 0.58
Br 2.82 0.70 -0.05
H 0.23 -0.04 1.19
S -0.14 0.69 -1.09
H -3.89 1.06 2.59

Structure: C=C[C@@H](Br)S/C=C/B(O)O